# Computed isomers of C12H11NO2 (isolated molecules, 298.15 K, machine-learned potential, ±1 kJ/mol)

| isomer | enthalpy above the lowest of these (kJ/mol) |
| --- | --- |
| CC#C[C@H]1NC(=O)[C@@H]1Oc1ccccc1 | 0 |
| CC#C[C@H]1NC(=O)[C@H]1Oc1ccccc1 | 4 |